Vibrations, computed (isolated molecules, harmonic)

C[C@@H](N)c1ccc([N+](=O)[O-])cc1, C8H10N2O2:

Frequencies (harmonic, cm-1): 35, 57, 75, 165, 192, 238, 270, 288, 322, 370, 415, 420, 509, 536, 540, 635, 648, 710, 771, 775, 854, 868, 869, 880, 937, 986, 1006, 1017, 1034, 1075, 1118, 1133, 1146, 1192, 1212, 1262, 1325, 1344, 1373, 1386, 1399, 1410, 1452, 1498, 1503, 1533, 1584, 1648, 1655, 1661, 2979, 3037, 3116, 3131, 3181, 3209, 3234, 3234, 3501, 3590
Zero-point energy: 463.8 kJ/mol
Entropy at 298.15 K (vibrations below 60 cm^-1 counted as 60): 433.9 J/(mol K)
Rotational constants (GHz): 2.698, 0.463, 0.424

C[C@@H](N)c1cccs1, C6H9NS:

Frequencies (harmonic, cm-1): 45, 137, 180, 249, 297, 335, 374, 481, 536, 601, 610, 666, 711, 762, 838, 862, 869, 912, 920, 1009, 1050, 1073, 1099, 1135, 1191, 1244, 1289, 1352, 1374, 1408, 1414, 1482, 1497, 1504, 1582, 1655, 2978, 3036, 3114, 3135, 3203, 3222, 3252, 3499, 3590
Zero-point energy: 369.5 kJ/mol
Entropy at 298.15 K (vibrations below 60 cm^-1 counted as 60): 370.3 J/(mol K)
Rotational constants (GHz): 3.381, 1.307, 1.123

C[C@@H](N)c1ccncc1, C7H10N2:

Frequencies (harmonic, cm-1): 39, 126, 212, 256, 283, 302, 371, 386, 476, 564, 595, 677, 762, 776, 836, 865, 896, 939, 983, 1006, 1008, 1019, 1073, 1087, 1105, 1146, 1216, 1239, 1244, 1286, 1351, 1376, 1407, 1410, 1446, 1498, 1502, 1531, 1611, 1647, 1660, 2978, 3037, 3115, 3132, 3168, 3172, 3186, 3212, 3500, 3588
Zero-point energy: 426.5 kJ/mol
Entropy at 298.15 K (vibrations below 60 cm^-1 counted as 60): 373.7 J/(mol K)
Rotational constants (GHz): 3.572, 1.125, 0.988